Calculated positions (Å), relaxed molecules. Atoms in the order of the SMILES, hydrogens last

OC[C@@H](Oc1ccccc1)c1ccccc1

C3 [C@@H]: H20, O4, C11 clockwise seen from C2

atom x y z
O1 -2.291 2.532 -1.551
C2 -1.525 1.423 -1.962
C3 -0.544 0.983 -0.888
O4 -1.364 0.616 0.216
C5 -0.773 0.462 1.440
C6 0.594 0.568 1.672
C7 1.080 0.395 2.967
C8 0.223 0.116 4.020
C9 -1.145 0.007 3.774
C10 -1.643 0.178 2.493
C11 0.322 -0.148 -1.381
C12 -0.069 -1.474 -1.216
C13 0.719 -2.503 -1.722
C14 1.898 -2.213 -2.401
C15 2.290 -0.889 -2.570
C16 1.504 0.138 -2.060
H17 -2.701 2.290 -0.716
H18 -0.972 1.723 -2.849
H19 -2.158 0.568 -2.222
H20 0.074 1.842 -0.608
H21 1.284 0.763 0.865
H22 2.144 0.475 3.141
H23 0.611 -0.019 5.019
H24 -1.826 -0.211 4.584
H25 -2.700 0.099 2.285
H26 -0.980 -1.696 -0.678
H27 0.414 -3.530 -1.583
H28 2.510 -3.013 -2.790
H29 3.207 -0.657 -3.093
H30 1.814 1.169 -2.184

O=S(=O)(O)O[C@@H]1CCC[C@@H](c2ccccc2)C1

C10 [C@@H]: H26, C11, C17 clockwise seen from C9

atom x y z
O1 -3.490 0.429 -3.283
S2 -3.434 -0.456 -2.182
O3 -4.525 -0.670 -1.311
O4 -3.045 -1.896 -2.711
O5 -2.168 -0.045 -1.374
C6 -1.922 -0.730 -0.092
C7 -2.467 0.129 1.031
C8 -1.722 1.456 1.131
C9 -0.219 1.236 1.266
C10 0.328 0.414 0.095
C11 1.818 0.200 0.195
C12 2.377 -0.499 1.268
C13 3.750 -0.689 1.358
C14 4.592 -0.181 0.373
C15 4.049 0.517 -0.699
C16 2.672 0.703 -0.784
C17 -0.421 -0.919 -0.008
H18 -2.506 -1.791 -3.504
H19 -2.429 -1.693 -0.132
H20 -3.535 0.279 0.884
H21 -2.340 -0.437 1.958
H22 -1.923 2.051 0.238
H23 -2.099 2.023 1.982
H24 -0.007 0.712 2.203
H25 0.306 2.191 1.313
H26 0.136 0.974 -0.824
H27 1.736 -0.899 2.044
H28 4.163 -1.232 2.197
H29 5.660 -0.327 0.443
H30 4.695 0.917 -1.468
H31 2.255 1.248 -1.621
H32 -0.219 -1.523 0.882
H33 -0.071 -1.488 -0.870

O=C=C(CCl)CC1CCC1

atom x y z
O1 -2.147 -3.147 0.693
C2 -1.927 -2.011 0.569
C3 -1.660 -0.731 0.419
C4 -2.621 0.108 -0.345
Cl5 -3.426 1.334 0.712
C6 -0.428 -0.129 1.054
C7 0.498 0.507 0.036
C8 1.210 -0.405 -0.987
C9 2.465 0.484 -0.832
C10 1.890 0.983 0.511
H11 -3.415 -0.479 -0.794
H12 -2.122 0.687 -1.116
H13 0.118 -0.904 1.595
H14 -0.741 0.616 1.790
H15 -0.008 1.325 -0.481
H16 0.773 -0.511 -1.978
H17 1.373 -1.397 -0.563
H18 3.435 -0.007 -0.818
H19 2.480 1.278 -1.575
H20 2.241 0.370 1.342
H21 2.011 2.033 0.766

C=C[C@@H](S/C=C/[C@H]1CO1)C(N)=O

C3 [C@@H]: H16, S4, C10 clockwise seen from C2
C5=C6 E: S4 and C7 on opposite sides

atom x y z
C1 3.723 1.920 0.641
C2 3.084 0.929 0.023
C3 1.732 0.437 0.446
S4 0.597 0.677 -0.954
C5 -0.872 0.011 -0.268
C6 -2.070 0.137 -0.844
C7 -3.284 -0.449 -0.259
C8 -4.608 0.105 -0.551
O9 -4.174 -1.100 -1.179
C10 1.818 -1.019 0.912
N11 1.921 -1.948 -0.069
O12 1.847 -1.282 2.097
H13 3.282 2.429 1.487
H14 4.702 2.239 0.316
H15 3.539 0.422 -0.821
H16 1.378 1.010 1.301
H17 -0.758 -0.536 0.662
H18 -2.188 0.675 -1.779
H19 -3.150 -0.982 0.676
H20 -4.683 0.961 -1.209
H21 -5.405 -0.014 0.172
H22 1.918 -2.914 0.208
H23 1.650 -1.709 -1.007

COc1ccc(C(=O)C(=O)[N+](=O)[O-])cc1

atom x y z
C1 -0.602 -3.620 -1.686
O2 0.520 -3.114 -0.978
C3 0.429 -1.867 -0.477
C4 1.561 -1.412 0.215
C5 1.570 -0.152 0.765
C6 0.447 0.681 0.641
C7 0.510 2.022 1.215
O8 1.465 2.513 1.778
C9 -0.742 2.903 1.204
O10 -1.833 2.649 1.586
N11 -0.424 4.315 0.705
O12 0.247 4.333 -0.316
O13 -0.894 5.256 1.303
C14 -0.674 0.223 -0.047
C15 -0.691 -1.047 -0.610
H16 -1.481 -3.664 -1.044
H17 -0.327 -4.621 -1.995
H18 -0.815 -3.010 -2.565
H19 2.412 -2.072 0.299
H20 2.436 0.216 1.294
H21 -1.549 0.849 -0.147
H22 -1.569 -1.381 -1.139

O=CC(=O)CCC(=O)CO

atom x y z
O1 3.416 -0.267 1.839
C2 2.666 -1.111 1.420
C3 1.518 -0.788 0.473
O4 0.854 -1.705 0.045
C5 1.291 0.654 0.119
C6 0.090 0.811 -0.791
C7 -1.192 0.418 -0.100
O8 -1.323 0.466 1.104
C9 -2.341 -0.031 -0.967
O10 -3.507 -0.220 -0.222
H11 2.753 -2.180 1.672
H12 2.204 1.041 -0.337
H13 1.159 1.208 1.049
H14 0.202 0.222 -1.702
H15 -0.017 1.855 -1.093
H16 -2.505 0.714 -1.752
H17 -2.026 -0.958 -1.460
H18 -3.243 -0.129 0.704